## Bond dissociation enthalpies of CN(C)c1ccc2cc[nH]c2c1 (computed, gas phase, 298.15 K, ±0.02 eV)

bond: radicals formed; bond dissociation enthalpy (eV)
C-N: [CH3] + C[N]c1ccc2cc[nH]c2c1; 2.897
N-H: CN(C)c1ccc2c(c1)[N]C=C2 + [H]; 3.774
C-H: [CH2]N(C)c1ccc2cc[nH]c2c1 + [H]; 3.897
C-N: C[N]C + [c]1ccc2cc[nH]c2c1; 4.059
C-H: CN(C)c1[c]cc2cc[nH]c2c1 + [H]; 4.834
C-H: CN(C)c1c[c]c2cc[nH]c2c1 + [H]; 4.885
C-H: CN(C)c1[c]c2[nH]ccc2cc1 + [H]; 4.892
C-H: CN(C)c1ccc2c[c][nH]c2c1 + [H]; 5.167
C-H: CN(C)c1ccc2[c]c[nH]c2c1 + [H]; 5.189